# Calculated proton affinities of CC(C)(C)c1cnnnc1 (gas phase, 298.15 K, ±0.5 kcal/mol)

ion formed: atom, proton affinity (kcal/mol)
CC(C)(C)c1cn[nH+]nc1: N, 218.3
CC(C)(C)c1cnn[nH+]c1: N, 213.6